Computed reaction enthalpies from bond strengths (gas phase, 298.15 K, bond dissociation enthalpies in kcal/mol, machine-learned potential, ±0.5 kcal/mol)

C=C(C)c1ccn[nH]1 + BrBr -> Brc1ccn[nH]1 + C=C(C)Br: ΔH 2.2 kcal/mol
  broken: C-C in C=C(C)c1ccn[nH]1 121.1, Br-Br in BrBr 46.0
  formed: C-Br in Brc1ccn[nH]1 85.9, C-Br in C=C(C)Br 79.0

CC(C)c1ccn[nH]1 + OO -> O + CC(C)c1cc(O)n[nH]1: ΔH -68.9 kcal/mol
  broken: H-C in CC(C)c1ccn[nH]1 116.8, O-O in OO 50.1
  formed: H-O in O 118.6, C-O in CC(C)c1cc(O)n[nH]1 117.2

CCc1ccn[nH]1 + Cl -> CCCl + c1cn[nH]c1: ΔH 8.4 kcal/mol
  broken: C-C in CCc1ccn[nH]1 109.8, Cl-H in Cl 103.0
  formed: C-Cl in CCCl 84.7, C-H in c1cn[nH]c1 119.7